Enthalpies of isomers, computed (isolated molecules, 298.15 K, from a machine-learned potential, ±1.3 kJ/mol)

**C15H16FN5O**

isomer: enthalpy above the lowest of these (kJ/mol)
C#Cc1ncc(C[C@@H]2C[C@@H](C#N)C[C@H](NC(C)=O)N2)nc1F: 12.0
C#Cc1ncc(C[C@@H]2C[C@H](C#N)C[C@H](NC(C)=O)N2)nc1F: 10.0
C#Cc1ncc(C[C@@H]2C[C@H](C#N)C[C@@H](NC(C)=O)N2)nc1F: 0.9
C#Cc1ncc(C[C@@H]2C[C@@H](C#N)C[C@@H](NC(C)=O)N2)nc1F: 0.0

**C6H12O3**

COC[C@@H]1O[C@@H]1CCO: 4.7
COC[C@@H]1O[C@H]1CCO: 0.0

**C18H28N2**

Nc1ccccc1CCC[C@@H]1CC[C@@H]2NCCC[C@@H]2C1: 35.3
Nc1ccccc1CCC[C@@H]1CC[C@@H]2NCCC[C@H]2C1: 25.0
Nc1ccccc1CCC[C@@H]1CC[C@H]2NCCC[C@H]2C1: 20.3
Nc1ccccc1CCC[C@@H]1CC[C@H]2NCCC[C@@H]2C1: 0.0